Calculated deprotonation enthalpies (isolated molecules, 298.15 K, ±0.5 kcal/mol):

N#CC1CC(Br)OC1=O

ion formed           atom  deprotonation enthalpy (kcal/mol)
N#C[C-]1CC(Br)OC1=O  C     327.3

CC(C)C1C(O)CC(N(C)C)N1C#N

ion formed                    atom  deprotonation enthalpy (kcal/mol)
CC(C)C1C([O-])CC(N(C)C)N1C#N  O     360.0